**Proton affinities, calculated (isolated molecules, 298.15 K, from a machine-learned potential, ±0.5 kcal/mol)**

C=CCCC(C)CN:

ion formed: atom; proton affinity (kcal/mol)
- C=CCCC(C)C[NH3+]: N; 225.5

CCC1CCN(C=O)C1:

- CCC1CCN(C=[OH+])C1: O; 217.9